## Conformers (calculated, gas phase, atoms numbered as in the SMILES, hydrogens last, machine-learned potential, ±0.1 kcal/mol)

### C1CC[C@@]23CCN[C@@H]2CCC[C@H]3C1

conformer	shape	relative energy (kcal/mol)
1	differs in other angles	0.00
2	differs in other angles	2.39
3	differs in other angles	3.79
4	differs in other angles	3.98
5	differs in other angles	4.79

### C1CC[C@@]23CCN[C@H]2CCC[C@@H]3C1

conformer	shape	relative energy (kcal/mol)
1	differs in other angles	0.00
2	differs in other angles	2.65

### C=CCC[C@@](N)(O)Cc1ccccc1

conformer	shape	relative energy (kcal/mol)
1	C1-C2-C3-C4 119°; C2-C3-C4-C5 -177°; C3-C4-C5-N6 62°; C4-C5-N6-H22 63°; C4-C5-O7-H24 177°	0.00
2	C1-C2-C3-C4 119°; C2-C3-C4-C5 177°; C3-C4-C5-N6 58°; C4-C5-N6-H22 59°; C4-C5-O7-H24 63°	0.44
3	C1-C2-C3-C4 117°; C2-C3-C4-C5 170°; C3-C4-C5-N6 -176°; C4-C5-N6-H22 -164°; C4-C5-O7-H24 -83°	0.99
4	C1-C2-C3-C4 -118°; C2-C3-C4-C5 -180°; C3-C4-C5-N6 -170°; C4-C5-N6-H22 -53°; C4-C5-O7-H24 -74°	1.36
5	C1-C2-C3-C4 -119°; C2-C3-C4-C5 175°; C3-C4-C5-N6 178°; C4-C5-N6-H22 54°; C4-C5-O7-H24 -67°	1.40

### Cc1ccc([C@H]2C=C[C@@H](N)C=C2)cc1

conformer	shape	relative energy (kcal/mol)
1	C4-C5-C6-C7 -66°; C8-C9-N10-H24 -60°	0.00
2	C4-C5-C6-C7 120°; C8-C9-N10-H24 -175°	1.62